**Proton affinities of CC(=O)C(N)C(=O)NCC(C)(C)C, calculated (gas phase, 298.15 K, ±0.6 kcal/mol)**

ion formed: atom | proton affinity (kcal/mol)
CC(=O)C([NH3+])C(=O)NCC(C)(C)C: N | 222.0
CC(=O)C(N)C(=[OH+])NCC(C)(C)C: O | 221.0